Molecules relaxed and distorted: calculated positions (Å); atoms in the order of the SMILES, hydrogens last

CC(=O)C[C@H](O)[C@@H](C)O

Relaxed:
atom x y z
C1 -1.679 1.624 -2.114
C2 -1.613 0.690 -0.937
O3 -2.617 0.182 -0.476
C4 -0.241 0.422 -0.365
C5 -0.211 -0.718 0.640
O6 -1.094 -0.463 1.722
C7 1.155 -0.906 1.287
C8 2.272 -1.174 0.306
O9 1.501 0.253 2.028
H10 -1.118 2.535 -1.906
H11 -2.713 1.859 -2.346
H12 -1.209 1.146 -2.975
H13 0.440 0.228 -1.198
H14 0.112 1.341 0.112
H15 -0.492 -1.651 0.138
H16 -1.965 -0.331 1.329
H17 1.053 -1.758 1.967
H18 3.190 -1.395 0.848
H19 2.032 -2.026 -0.330
H20 2.455 -0.303 -0.320
H21 0.743 0.446 2.589

1.594 eV higher:
atom x y z
C1 -1.708 1.687 -2.097
C2 -1.644 0.729 -0.943
O3 -2.555 0.227 -0.478
C4 -0.208 0.383 -0.398
C5 -0.178 -0.670 0.682
O6 -1.078 -0.472 1.796
C7 1.193 -0.937 1.330
C8 2.337 -1.160 0.226
O9 1.457 0.156 2.045
H10 -1.067 2.518 -1.885
H11 -2.760 1.867 -2.388
H12 -1.210 1.159 -2.977
H13 0.487 0.178 -1.119
H14 0.077 1.366 0.133
H15 -0.471 -1.638 0.158
H16 -1.996 -0.340 1.341
H17 1.093 -1.737 1.923
H18 3.162 -1.433 0.864
H19 2.074 -2.040 -0.288
H20 2.488 -0.291 -0.385
H21 0.613 0.444 2.596

C=CC/C=C\Br

Relaxed:
atom x y z
C1 2.184 0.207 0.917
C2 0.938 0.574 0.631
C3 -0.214 -0.381 0.502
C4 -0.720 -0.422 -0.907
C5 -1.909 -0.029 -1.352
Br6 -3.272 0.672 -0.251
H7 2.983 0.930 0.989
H8 2.435 -0.833 1.090
H9 0.712 1.621 0.457
H10 -1.023 -0.088 1.171
H11 0.116 -1.380 0.794
H12 -0.031 -0.793 -1.659
H13 -2.201 -0.078 -2.388

0.122 eV higher:
atom x y z
C1 2.178 0.210 0.896
C2 0.951 0.571 0.631
C3 -0.215 -0.365 0.501
C4 -0.687 -0.410 -0.904
C5 -1.905 -0.013 -1.346
Br6 -3.297 0.685 -0.248
H7 2.969 0.925 1.050
H8 2.441 -0.838 1.073
H9 0.707 1.647 0.458
H10 -1.020 -0.078 1.168
H11 0.097 -1.400 0.835
H12 -0.025 -0.758 -1.663
H13 -2.210 -0.075 -2.357